Reaction energies, computed (gas phase, 298.15 K, ±3 kJ/mol):

reaction	type	heat of reaction (kJ/mol)	ΔG (kJ/mol)
COC(O)(CS(C)=O)P(C)C = COC(=CS(C)=O)P(C)C + water, O	loss of water	68	18